**Geometry, calculated (isolated molecules, Å, at the energy minimum)**

CS/C(C)=N/O, C3H7NOS:

Rotational constants (GHz): 4.954, 2.064, 1.484

13
CS/C(C)=N/O C3H7NOS
C 2.269 -0.445 0.376
S 1.018 -1.006 -0.784
C -0.369 -0.088 -0.253
C -1.637 -0.318 -1.013
N -0.243 0.716 0.734
O -1.479 1.351 0.999
H 2.427 0.624 0.275
H 3.177 -0.986 0.123
H 1.966 -0.674 1.394
H -2.412 -0.671 -0.336
H -1.487 -1.048 -1.805
H -1.980 0.621 -1.444
H -1.250 1.923 1.734

N#Cc1nc2ccc(Cl)cc2[nH]1, C8H4ClN3:

Rotational constants (GHz): 3.147, 0.399, 0.354

16
N#Cc1nc2ccc(Cl)cc2[nH]1 C8H4ClN3
N -2.573 0.763 3.937
C -1.864 0.604 3.036
C -1.039 0.392 1.890
N 0.257 0.557 1.853
C 0.600 0.239 0.553
C 1.859 0.237 -0.054
C 1.935 -0.129 -1.383
C 0.776 -0.487 -2.095
Cl 0.943 -0.940 -3.757
C -0.484 -0.495 -1.528
C -0.539 -0.123 -0.186
N -1.584 -0.015 0.699
H 2.740 0.513 0.506
H 2.884 -0.147 -1.897
H -1.354 -0.777 -2.100
H -2.557 -0.191 0.526